**Calculated conformers (gas phase, atoms numbered as in the SMILES, hydrogens last, machine-learned potential, ±0.1 kcal/mol)**

CC(=O)CN(C)C(=O)CN(C)C:

conformer	shape	relative energy (kcal/mol)
1	C1-C2-C4-N5 -165°; C2-C4-N5-C6 -83°; C4-N5-C7-O8 -175°; N5-C7-C9-N10 -61°; C7-C9-N10-C11 -63°	0.00
2	C1-C2-C4-N5 161°; C2-C4-N5-C6 87°; C4-N5-C7-O8 -7°; N5-C7-C9-N10 59°; C7-C9-N10-C11 62°	0.75
3	C1-C2-C4-N5 -28°; C2-C4-N5-C6 96°; C4-N5-C7-O8 179°; N5-C7-C9-N10 63°; C7-C9-N10-C11 75°	0.87
4	C1-C2-C4-N5 -38°; C2-C4-N5-C6 -79°; C4-N5-C7-O8 -3°; N5-C7-C9-N10 71°; C7-C9-N10-C11 -173°	1.31
5	C1-C2-C4-N5 38°; C2-C4-N5-C6 75°; C4-N5-C7-O8 -1°; N5-C7-C9-N10 63°; C7-C9-N10-C11 -176°	1.53

CC(=O)CN(C)C(=O)COC(C)=O:

conformer	shape	relative energy (kcal/mol)
1	C1-C2-C4-N5 -166°; C2-C4-N5-C6 -83°; C4-N5-C7-O8 10°; N5-C7-C9-O10 -176°; C7-C9-O10-C11 73°	0.00
2	C1-C2-C4-N5 -43°; C2-C4-N5-C6 -73°; C4-N5-C7-O8 7°; N5-C7-C9-O10 169°; C7-C9-O10-C11 -69°	0.26
3	C1-C2-C4-N5 2°; C2-C4-N5-C6 -92°; C4-N5-C7-O8 -175°; N5-C7-C9-O10 -172°; C7-C9-O10-C11 71°	0.97
4	C1-C2-C4-N5 39°; C2-C4-N5-C6 82°; C4-N5-C7-O8 6°; N5-C7-C9-O10 174°; C7-C9-O10-C11 -72°	1.24
5	C1-C2-C4-N5 -17°; C2-C4-N5-C6 96°; C4-N5-C7-O8 -171°; N5-C7-C9-O10 51°; C7-C9-O10-C11 -170°	1.67

CC(=O)CN(C)C(=O)Cc1ccc(C)cc1:

conformer	shape	relative energy (kcal/mol)
1	C1-C2-C4-N5 163°; C2-C4-N5-C6 88°; C4-N5-C7-O8 -6°; N5-C7-C9-C10 -74°; C7-C9-C10-C11 144°	0.00
2	C1-C2-C4-N5 -39°; C2-C4-N5-C6 -74°; C4-N5-C7-O8 2°; N5-C7-C9-C10 78°; C7-C9-C10-C11 53°	0.27
3	C1-C2-C4-N5 -38°; C2-C4-N5-C6 -79°; C4-N5-C7-O8 -3°; N5-C7-C9-C10 80°; C7-C9-C10-C11 47°	0.32
4	C1-C2-C4-N5 -2°; C2-C4-N5-C6 80°; C4-N5-C7-O8 178°; N5-C7-C9-C10 77°; C7-C9-C10-C11 60°	0.75
5	C1-C2-C4-N5 -32°; C2-C4-N5-C6 -84°; C4-N5-C7-O8 -5°; N5-C7-C9-C10 -68°; C7-C9-C10-C11 -44°	1.12

CC(=O)CN(C)C(=O)Cc1ccco1:

conformer	shape	relative energy (kcal/mol)
1	C1-C2-C4-N5 -163°; C2-C4-N5-C6 -89°; C4-N5-C7-O8 5°; N5-C7-C9-C10 79°; C7-C9-C10-C11 5°	0.00
2	C1-C2-C4-N5 -40°; C2-C4-N5-C6 -74°; C4-N5-C7-O8 3°; N5-C7-C9-C10 79°; C7-C9-C10-C11 63°	1.35
3	C1-C2-C4-N5 -178°; C2-C4-N5-C6 74°; C4-N5-C7-O8 167°; N5-C7-C9-C10 79°; C7-C9-C10-C11 69°	1.58
4	C1-C2-C4-N5 -38°; C2-C4-N5-C6 -75°; C4-N5-C7-O8 5°; N5-C7-C9-C10 70°; C7-C9-C10-C11 -128°	1.74

CC(=O)N(C)CC#N:

conformer	shape	relative energy (kcal/mol)
1	C1-C2-N4-C5 -12°; C2-N4-C6-C7 100°	0.00
2	C1-C2-N4-C5 -171°; C2-N4-C6-C7 -84°	1.15

16
CC(=O)N(C)CC#N conformer 1, 0.00 kcal/mol
C 1.262 -1.642 -0.716
C -0.116 -1.160 -0.337
O -1.039 -1.935 -0.161
N -0.292 0.200 -0.226
C 0.793 1.161 -0.194
C -1.566 0.662 0.273
C -1.487 1.028 1.698
N -1.373 1.334 2.807
H 1.991 -1.375 0.048
H 1.215 -2.721 -0.808
H 1.588 -1.211 -1.661
H 0.447 2.100 -0.625
H 1.131 1.354 0.826
H 1.630 0.808 -0.785
H -1.893 1.536 -0.289
H -2.289 -0.140 0.150

16
CC(=O)N(C)CC#N conformer 2, 1.15 kcal/mol
C 1.155 -0.858 -1.477
C -0.047 0.027 -1.247
O -0.832 0.281 -2.138
N -0.201 0.559 0.015
C -1.441 1.244 0.336
C 0.571 0.098 1.140
C -0.013 -1.097 1.782
N -0.490 -2.037 2.257
H 1.135 -1.165 -2.516
H 2.086 -0.327 -1.279
H 1.122 -1.742 -0.841
H -1.230 2.075 1.007
H -2.151 0.568 0.817
H -1.875 1.615 -0.585
H 1.590 -0.133 0.845
H 0.620 0.892 1.885

CC(=O)N(C)CC(F)F:

conformer	shape	relative energy (kcal/mol)
1	C1-C2-N4-C5 9°; C2-N4-C6-C7 -79°; N4-C6-C7-F8 -62°	0.00
2	C1-C2-N4-C5 4°; C2-N4-C6-C7 -102°; N4-C6-C7-F8 -68°	1.85
3	C1-C2-N4-C5 180°; C2-N4-C6-C7 97°; N4-C6-C7-F8 176°	1.99
4	C1-C2-N4-C5 -180°; C2-N4-C6-C7 -93°; N4-C6-C7-F8 -61°	2.35
5	C1-C2-N4-C5 -3°; C2-N4-C6-C7 107°; N4-C6-C7-F8 -180°	3.06

18
CC(=O)N(C)CC(F)F conformer 1, 0.00 kcal/mol
C 0.162 -2.186 1.011
C -0.480 -1.179 0.089
O -1.205 -1.525 -0.832
N -0.230 0.143 0.325
C 0.757 0.627 1.273
C -0.826 1.094 -0.589
C -0.052 1.196 -1.880
F 1.211 1.647 -1.626
F -0.647 2.111 -2.686
H 1.249 -2.124 0.966
H -0.155 -3.171 0.688
H -0.142 -2.029 2.045
H 0.862 -0.070 2.097
H 0.421 1.579 1.678
H 1.731 0.778 0.806
H -1.838 0.778 -0.828
H -0.846 2.077 -0.123
H 0.026 0.252 -2.414

18
CC(=O)N(C)CC(F)F conformer 2, 1.85 kcal/mol
C 2.025 -1.145 -0.712
C 0.686 -1.194 -0.019
O 0.125 -2.253 0.208
N 0.146 0.008 0.360
C 0.758 1.289 0.051
C -1.174 0.000 0.939
C -2.253 0.422 -0.033
F -2.122 1.745 -0.348
F -2.145 -0.266 -1.192
H 2.799 -0.785 -0.036
H 2.003 -0.487 -1.579
H 2.268 -2.154 -1.025
H 0.483 1.651 -0.939
H 0.420 2.020 0.782
H 1.839 1.218 0.118
H -1.386 -1.016 1.262
H -1.216 0.672 1.797
H -3.256 0.275 0.365

18
CC(=O)N(C)CC(F)F conformer 3, 1.99 kcal/mol
C 0.855 1.431 -1.463
C 0.362 0.003 -1.444
O 0.139 -0.606 -2.475
N 0.199 -0.595 -0.219
C -0.278 -1.965 -0.175
C 0.326 0.094 1.039
C -1.006 0.532 1.608
F -0.798 1.085 2.830
F -1.559 1.488 0.818
H 1.830 1.518 -0.985
H 0.941 1.726 -2.503
H 0.162 2.097 -0.952
H -0.045 -2.442 -1.121
H -1.358 -2.018 -0.023
H 0.220 -2.491 0.639
H 0.948 0.980 0.941
H 0.795 -0.566 1.770
H -1.733 -0.272 1.714

18
CC(=O)N(C)CC(F)F conformer 4, 2.35 kcal/mol
C 1.507 0.593 -1.510
C 1.214 -0.559 -0.578
O 2.060 -1.398 -0.321
N -0.047 -0.655 -0.052
C -0.311 -1.770 0.846
C -1.043 0.376 -0.176
C -1.074 1.343 0.990
F -1.355 0.688 2.145
F 0.141 1.926 1.149
H 1.426 1.549 -0.997
H 0.828 0.599 -2.362
H 2.522 0.463 -1.868
H 0.075 -1.582 1.847
H -1.386 -1.922 0.906
H 0.170 -2.659 0.452
H -0.879 0.957 -1.079
H -2.032 -0.080 -0.250
H -1.816 2.132 0.859